**Proton affinities of CC(=O)CC(=O)C=CC(O)c1ccco1 (calculated, gas phase, 298.15 K, from a machine-learned potential, ±3 kJ/mol)**

ion formed	atom	proton affinity (kJ/mol)
CC(=O)CC(=[OH+])C=CC(O)c1ccco1	O	897